# Computed enthalpies of homolysis (gas phase, 298.15 K, ±2 kJ/mol)

## CC(=O)NC(C)CCS(C)(=O)=O

| bond | radicals formed | enthalpy of homolysis (kJ/mol) |
| --- | --- | --- |
| N-H | CC(=O)[N]C(C)CCS(C)(=O)=O + hydrogen atom, [H] | 451 |
| C-H | [CH2]S(=O)(=O)CCC(C)NC(C)=O + hydrogen atom, [H] | 437 |
| C-H | [CH2]C(CCS(C)(=O)=O)NC(C)=O + hydrogen atom, [H] | 430 |
| C-H | CC(=O)NC(C)C[CH]S(C)(=O)=O + hydrogen atom, [H] | 416 |
| C-H | [CH2]C(=O)NC(C)CCS(C)(=O)=O + hydrogen atom, [H] | 413 |
| C-N | CC([NH])=O + C[CH]CCS(C)(=O)=O | 410 |
| C-N | acetyl radical, C[C]=O + CC([NH])CCS(C)(=O)=O | 409 |
| C-H | CC(=O)NC(C)[CH]CS(C)(=O)=O + hydrogen atom, [H] | 405 |
| C-C | [CH2]C(C)NC(C)=O + [CH2]S(C)(=O)=O | 398 |
| C-H | C[C](CCS(C)(=O)=O)NC(C)=O + hydrogen atom, [H] | 395 |
| C-C | methyl radical, [CH3] + CC(CCS(C)(=O)=O)N[C]=O | 372 |
| C-C | CC(=O)N[CH]CCS(C)(=O)=O + methyl radical, [CH3] | 363 |
| C-C | C[CH]NC(C)=O + [CH2]CS(C)(=O)=O | 354 |
| C-S | [CH2]CC(C)NC(C)=O + C[S](=O)=O | 310 |
| C-S | CC(=O)NC(C)CC[S](=O)=O + methyl radical, [CH3] | 303 |

## CC(=O)NC(C)CC[N+](=O)[O-]

| bond | radicals formed | enthalpy of homolysis (kJ/mol) |
| --- | --- | --- |
| N-H | CC(=O)[N]C(C)CC[N+](=O)[O-] + hydrogen atom, [H] | 450 |
| C-H | [CH2]C(CC[N+](=O)[O-])NC(C)=O + hydrogen atom, [H] | 425 |
| C-H | CC(=O)NC(C)[CH]C[N+](=O)[O-] + hydrogen atom, [H] | 417 |
| C-H | [CH2]C(=O)NC(C)CC[N+](=O)[O-] + hydrogen atom, [H] | 413 |
| C-N | CC([NH])=O + C[CH]CC[N+](=O)[O-] | 404 |
| C-N | acetyl radical, C[C]=O + CC([NH])CC[N+](=O)[O-] | 404 |
| C-H | CC(=O)NC(C)C[CH][N+](=O)[O-] + hydrogen atom, [H] | 401 |
| C-H | C[C](CC[N+](=O)[O-])NC(C)=O + hydrogen atom, [H] | 393 |
| C-C | [CH2]C(C)NC(C)=O + [CH2][N+](=O)[O-] | 385 |
| C-C | methyl radical, [CH3] + CC(CC[N+](=O)[O-])N[C]=O | 370 |
| C-C | C[CH]NC(C)=O + [CH2]C[N+](=O)[O-] | 359 |
| C-C | CC(=O)N[CH]CC[N+](=O)[O-] + methyl radical, [CH3] | 349 |
| C-N | [CH2]CC(C)NC(C)=O + O=[N+][O-] | 263 |